**Computed conformers of C/N=C(/CCN)c1ccc([N+](=O)[O-])cc1 (gas phase, atoms numbered as in the SMILES, hydrogens last, ±0.004 eV)**

{"conformer": "1", "shape": "N2-C3-C4-C5 -6°; C3-C4-C5-N6 -66°; C4-C5-N6-H23 -168°; N2-C3-C7-C8 113°; C9-C10-N11-O12 1°", "relative_energy_ev": 0.000}
{"conformer": "2", "shape": "N2-C3-C4-C5 122°; C3-C4-C5-N6 -52°; C4-C5-N6-H23 -174°; N2-C3-C7-C8 105°; C9-C10-N11-O12 -179°", "relative_energy_ev": 0.013}
{"conformer": "3", "shape": "N2-C3-C4-C5 -107°; C3-C4-C5-N6 64°; C4-C5-N6-H23 60°; N2-C3-C7-C8 62°; C9-C10-N11-O12 -1°", "relative_energy_ev": 0.065}
{"conformer": "4", "shape": "N2-C3-C4-C5 104°; C3-C4-C5-N6 179°; C4-C5-N6-H23 -60°; N2-C3-C7-C8 117°; C9-C10-N11-O12 -1°", "relative_energy_ev": 0.088}